## Calculated tautomers (isolated molecules, 298.15 K, from a machine-learned potential, ±0.02 eV)

tautomer A: tautomer B; ΔH (A to B) (eV); ΔG (A to B) (eV); B at equilibrium (%)
- CC(C)c1cc(S)nc(CN)c1: CC(C)c1cc(CN)[nH]c(=S)c1; -0.017; 0.008; 42